Isomers of C9H13N3O4 (computed, isolated molecules, 298.15 K, from a machine-learned potential, ±0.7 kcal/mol)

isomer	enthalpy above the lowest of these (kcal/mol)
CC(C)(C)C(=O)[C@H](N)OC(=O)c1cnno1	0.0
COC(=O)c1nonc1[C@H](O)[C@H]1CCCN1	17.0
N#COC(=O)[C@H]1NNC[C@@H]1O[C@H]1CCOC1	28.5
CN[C@H]1CO[C@H](Oc2cnon2)[C@H]1C(C)=O	36.5
CCC(=O)OC[C@](C)(/C=N/O)c1cnon1	43.2